**Enthalpies of isomers (computed, gas phase, 298.15 K)**

**C17H20N2S (±4 kJ/mol)**

isomer: ΔH relative to the lowest isomer listed (kJ/mol)
- c1cc(C[C@]23CCCS[C@H]2CNC3)c2cccnc2c1: 0.0
- Cc1ccc(CS[C@H]2Cc3cccnc32)c(C)c1CN: 114.8

**C4H7N3 (±0.7 kJ/mol)**

- N#CC/N=C/CN: 0.0
- N#CC/N=C\CN: 15.5

**C15H14ClN (±1.1 kJ/mol)**

- Cc1ccc(/C=N/Cc2ccc(Cl)cc2)cc1: 0.0
- Cc1ccc(/C=N\Cc2ccc(Cl)cc2)cc1: 21.6

**C9H17N5S2 (±1.1 kJ/mol)**

- CN(C)[C@H]1CCCSC[C@H]1Sc1nnn[nH]1: 0.0
- CN(C)[C@H]1CCCSC[C@@H]1Sc1nnn[nH]1: 3.2

**C19H20N2 (±1.3 kJ/mol)**

- CC[C@H]1[C@@H]2CCC[C@H](C#Cc3ccc4nnccc4c3)[C@H]12: 0.0
- CC[C@H]1[C@H]2CCC[C@@H](C#Cc3ccc4nnccc4c3)[C@@H]12: 15.3
- CC[C@H]1[C@H]2CCC[C@H](C#Cc3ccc4nnccc4c3)[C@H]12: 120.0
- CC[C@H]1[C@@H]2CCC[C@H](C#Cc3ccc4nnccc4c3)[C@@H]12: 121.9

**C12H14N2O (±1 kJ/mol)**

- O=C1N[C@H](C2CCC2)[C@H]1c1ccncc1: 0.0
- O=C1N[C@H](C2CCC2)[C@@H]1c1ccncc1: 0.0

**C9H12O3 (±2 kJ/mol)**

- CC(=O)C(=O)CC(=O)C1CCC1: 0.0
- C=C/C=C(\CO)C(=O)CC(C)=O: 12.3
- C=C/C=C(\CCO)C(=O)C(C)=O: 29.5
- C=C/C=C(/OC)C(=O)CC(C)=O: 51.4
- O=C(CC(=O)[C@H]1CO1)C1CCC1: 116.0
- C=C/C=C(/C(=O)CCO)[C@H]1CO1: 131.7
- C=C/C=C(\CCO)C(=O)[C@H]1CO1: 147.8
- C=C/C=C(/C(=O)COC)[C@H]1CO1: 193.1

**C10H17ClN2O4S (±3 kJ/mol)**

- CC(=O)N[C@]1(C)CCC[C@H](S(=O)(=O)NC=O)[C@@H]1Cl: 0.0
- N[C@H]1OCO[C@]2(S(N)(=O)=O)C[C@@]3(Cl)CC[C@H]3C[C@H]12: 175.9